Molecules relaxed and distorted: calculated positions (Å); atoms in the order of the SMILES, hydrogens last

## C=C[C@@H](S/C=C\OC(F)(F)F)C(C)(C)C

Relaxed:
atom x y z
C1 -2.216 1.872 -0.675
C2 -1.857 0.648 -0.284
C3 -0.548 0.021 -0.631
S4 0.426 -0.223 0.908
C5 0.657 1.445 1.349
C6 1.553 1.859 2.240
O7 2.375 0.931 2.865
C8 3.327 1.443 3.665
F9 4.013 0.442 4.177
F10 4.166 2.244 3.004
F11 2.813 2.164 4.665
C12 -0.662 -1.322 -1.392
C13 0.729 -1.795 -1.813
C14 -1.334 -2.403 -0.547
C15 -1.494 -1.075 -2.651
H16 -3.168 2.297 -0.389
H17 -1.568 2.473 -1.301
H18 -2.518 0.070 0.351
H19 0.026 0.708 -1.258
H20 -0.002 2.179 0.906
H21 1.668 2.887 2.541
H22 1.355 -2.030 -0.954
H23 0.643 -2.690 -2.429
H24 1.236 -1.029 -2.401
H25 -0.760 -2.625 0.352
H26 -1.413 -3.322 -1.130
H27 -2.341 -2.113 -0.247
H28 -1.528 -1.985 -3.252
H29 -2.516 -0.789 -2.407
H30 -1.058 -0.283 -3.261

65.3 kJ/mol higher:
atom x y z
C1 -2.215 1.845 -0.719
C2 -1.844 0.678 -0.320
C3 -0.532 0.028 -0.635
S4 0.406 -0.225 0.878
C5 0.658 1.456 1.359
C6 1.561 1.856 2.218
O7 2.348 0.965 2.857
C8 3.361 1.474 3.647
F9 3.987 0.429 4.182
F10 4.174 2.251 2.995
F11 2.849 2.140 4.684
C12 -0.686 -1.284 -1.369
C13 0.724 -1.795 -1.812
C14 -1.311 -2.445 -0.535
C15 -1.486 -1.137 -2.646
H16 -3.151 2.302 -0.387
H17 -1.584 2.472 -1.320
H18 -2.503 0.045 0.345
H19 0.020 0.698 -1.256
H20 -0.008 2.201 0.921
H21 1.667 2.905 2.526
H22 1.322 -2.031 -0.923
H23 0.630 -2.720 -2.433
H24 1.218 -1.043 -2.364
H25 -0.776 -2.588 0.340
H26 -1.395 -3.349 -1.120
H27 -2.362 -2.101 -0.271
H28 -1.522 -1.977 -3.221
H29 -2.488 -0.759 -2.425
H30 -1.053 -0.292 -3.255

## C=CC/C(CP(C)C)=N\O

33.1 kJ/mol higher:
atom x y z
C1 -0.914 -3.120 -1.618
C2 -1.085 -2.677 -0.335
C3 -0.100 -1.827 0.429
C4 -0.656 -0.454 0.643
C5 -0.287 0.632 -0.384
P6 1.438 1.180 -0.234
C7 1.277 2.257 1.231
C8 1.413 2.476 -1.527
N9 -1.392 -0.079 1.582
O10 -1.545 -1.231 2.472
H11 0.028 -2.984 -2.121
H12 -1.660 -3.723 -2.108
H13 -2.021 -2.835 0.150
H14 0.168 -2.336 1.412
H15 0.839 -1.745 -0.169
H16 -0.428 0.200 -1.355
H17 -1.003 1.435 -0.252
H18 1.011 1.652 2.125
H19 0.464 2.992 1.112
H20 2.186 2.784 1.406
H21 1.392 2.021 -2.510
H22 2.328 3.043 -1.521
H23 0.561 3.146 -1.460
H24 -2.117 -0.800 3.163

Relaxed:
atom x y z
C1 -0.896 -3.126 -1.587
C2 -1.088 -2.663 -0.353
C3 -0.079 -1.842 0.397
C4 -0.614 -0.453 0.622
C5 -0.305 0.606 -0.384
P6 1.453 1.186 -0.240
C7 1.265 2.263 1.232
C8 1.415 2.462 -1.558
N9 -1.344 -0.106 1.614
O10 -1.573 -1.191 2.487
H11 0.030 -2.946 -2.115
H12 -1.655 -3.704 -2.095
H13 -2.023 -2.853 0.160
H14 0.138 -2.302 1.361
H15 0.845 -1.773 -0.176
H16 -0.429 0.187 -1.387
H17 -0.989 1.448 -0.267
H18 1.035 1.650 2.103
H19 0.466 2.994 1.098
H20 2.203 2.786 1.421
H21 1.368 1.981 -2.535
H22 2.333 3.047 -1.517
H23 0.562 3.134 -1.449
H24 -2.115 -0.785 3.166

## C#C/C=C\C=N\CF

Relaxed:
atom x y z
C1 0.047 -3.111 0.853
C2 0.235 -2.421 -0.121
C3 0.462 -1.642 -1.290
C4 0.359 -0.301 -1.337
C5 0.004 0.517 -0.189
N6 -0.071 1.784 -0.318
C7 -0.420 2.576 0.810
F8 -0.652 1.857 1.974
H9 -0.118 -3.710 1.714
H10 0.733 -2.185 -2.185
H11 0.549 0.223 -2.264
H12 -0.191 0.013 0.757
H13 0.393 3.271 1.014
H14 -1.331 3.127 0.582

22.4 kJ/mol higher:
atom x y z
C1 0.020 -3.101 0.850
C2 0.258 -2.414 -0.094
C3 0.453 -1.655 -1.270
C4 0.360 -0.306 -1.320
C5 -0.024 0.491 -0.183
N6 -0.068 1.792 -0.324
C7 -0.407 2.555 0.786
F8 -0.715 1.864 1.991
H9 -0.149 -3.700 1.691
H10 0.753 -2.222 -2.202
H11 0.550 0.242 -2.274
H12 -0.179 0.031 0.752
H13 0.361 3.273 0.990
H14 -1.301 3.098 0.593